**Conformers (calculated, gas phase, atoms numbered as in the SMILES, hydrogens last, ±0.1 kcal/mol)**

**OB(O)[C@@H]1O[C@@H]2[C@@H](O)CO[C@@H]2CC[C@H]1Cl**

conformer: shape, energy above the lowest (kcal/mol)
1: H16-O1-B2-O3 179°; O1-B2-O3-H17 -178°; O1-B2-C4-O5 174°; C6-C7-O8-H21 -72°; hydrogen bond O3-H···O5 2.11 Å, 0.00
2: H16-O1-B2-O3 -178°; O1-B2-O3-H17 0°; O1-B2-C4-O5 -6°; C6-C7-O8-H21 78°; hydrogen bond O1-H···O5 2.09 Å, 0.97
3: H16-O1-B2-O3 178°; O1-B2-O3-H17 -178°; O1-B2-C4-O5 173°; C6-C7-O8-H21 -72°; hydrogen bond O3-H···O5 2.06 Å, 1.35
4: H16-O1-B2-O3 -1°; O1-B2-O3-H17 1°; O1-B2-C4-O5 76°; C6-C7-O8-H21 -71°, 4.73

**OB(O)[C@@H]1O[C@@H]2[C@H](CC[C@@H]1Cl)OC[C@@H]2O**

1: H16-O1-B2-O3 2°; O1-B2-O3-H17 176°; O1-B2-C4-O5 -177°; C13-C14-O15-H29 -58°; hydrogen bond O3-H···O15 2.24 Å, 0.00
2: H16-O1-B2-O3 -3°; O1-B2-O3-H17 -177°; O1-B2-C4-O5 114°; C13-C14-O15-H29 -82°; hydrogen bond O15-H···O5 2.04 Å, 2.12
3: H16-O1-B2-O3 2°; O1-B2-O3-H17 176°; O1-B2-C4-O5 -179°; C13-C14-O15-H29 -134°; hydrogen bond O3-H···O5 2.27 Å; hydrogen bond O15-H···O5 1.96 Å, 2.29
4: H16-O1-B2-O3 -174°; O1-B2-O3-H17 -176°; O1-B2-C4-O5 8°; C13-C14-O15-H29 -163°; hydrogen bond O1-H···O5 2.18 Å, 4.99
5: H16-O1-B2-O3 5°; O1-B2-O3-H17 -1°; O1-B2-C4-O5 -167°; C13-C14-O15-H29 -142°; hydrogen bond O15-H···O5 1.98 Å, 6.29

**OB(O)[C@@H]1O[C@@H]2[C@H](O)CO[C@H]2CC[C@@H]1Cl**

1: H16-O1-B2-O3 -179°; O1-B2-O3-H17 1°; O1-B2-C4-O5 -9°; C6-C7-O8-H21 36°; hydrogen bond O1-H···O5 2.16 Å; hydrogen bond O8-H···O5 2.16 Å, 0.00
2: H16-O1-B2-O3 178°; O1-B2-O3-H17 174°; O1-B2-C4-O5 9°; C6-C7-O8-H21 56°; hydrogen bond O1-H···O5 2.04 Å, 2.00
3: H16-O1-B2-O3 177°; O1-B2-O3-H17 -2°; O1-B2-C4-O5 -120°; C6-C7-O8-H21 42°; hydrogen bond O8-H···O5 2.13 Å, 2.90
4: H16-O1-B2-O3 178°; O1-B2-O3-H17 176°; O1-B2-C4-O5 2°; C6-C7-O8-H21 -176°; hydrogen bond O1-H···O5 2.00 Å, 4.72

**OB(O)[C@@H]1OCC[C@@]1(Cn1cncn1)/N=N/c1ccccc1**

1: H23-O1-B2-O3 178°; O1-B2-O3-H24 180°; O1-B2-C4-O5 178°; C7-C8-C9-N10 59°; C8-C9-N10-C11 83°; hydrogen bond O1-H···N16 2.00 Å; hydrogen bond O3-H···O5 2.18 Å, 0.00
2: H23-O1-B2-O3 175°; O1-B2-O3-H24 2°; O1-B2-C4-O5 -164°; C7-C8-C9-N10 176°; C8-C9-N10-C11 -106°; hydrogen bond O1-H···N14 1.87 Å, 0.95
3: H23-O1-B2-O3 -177°; O1-B2-O3-H24 -171°; O1-B2-C4-O5 -17°; C7-C8-C9-N10 -59°; C8-C9-N10-C11 103°; hydrogen bond O1-H···O5 2.27 Å; hydrogen bond O3-H···N16 2.04 Å, 2.57
4: H23-O1-B2-O3 180°; O1-B2-O3-H24 -178°; O1-B2-C4-O5 174°; C7-C8-C9-N10 -175°; C8-C9-N10-C11 -82°, 4.21
5: H23-O1-B2-O3 1°; O1-B2-O3-H24 2°; O1-B2-C4-O5 -161°; C7-C8-C9-N10 58°; C8-C9-N10-C11 78°, 8.84